Conformers, calculated (gas phase, atoms numbered as in the SMILES, hydrogens last, machine-learned potential, ±0.4 kJ/mol)

CC(=O)NCC(=O)CC(=O)Oc1ncnc(S(N)(=O)=O)n1:

| conformer | shape | relative energy (kJ/mol) |
| --- | --- | --- |
| 1 | C1-C2-N4-C5 169°; C2-N4-C5-C6 -78°; N4-C5-C6-O7 2°; C5-C6-C8-C9 -165°; C6-C8-C9-O10 -132°; hydrogen bond N18-H···O3 1.94 Å | 0.0 |
| 2 | C1-C2-N4-C5 -2°; C2-N4-C5-C6 79°; N4-C5-C6-O7 -154°; C5-C6-C8-C9 44°; C6-C8-C9-O10 31°; hydrogen bond N18-H···O3 1.85 Å | 12.7 |
| 3 | C1-C2-N4-C5 175°; C2-N4-C5-C6 92°; N4-C5-C6-O7 149°; C5-C6-C8-C9 -172°; C6-C8-C9-O10 -126°; hydrogen bond N18-H···O3 1.87 Å | 20.8 |
| 4 | C1-C2-N4-C5 178°; C2-N4-C5-C6 66°; N4-C5-C6-O7 -161°; C5-C6-C8-C9 43°; C6-C8-C9-O10 44° | 31.9 |

CC(=O)NCC(=O)NC1CCCCC1:

| conformer | shape | relative energy (kJ/mol) |
| --- | --- | --- |
| 1 | C1-C2-N4-C5 -176°; C2-N4-C5-C6 173°; N4-C5-C6-O7 0°; C5-C6-N8-C9 177°; C6-N8-C9-C10 155°; N8 on C9 equatorial | 0.0 |
| 2 | C1-C2-N4-C5 -3°; C2-N4-C5-C6 -180°; N4-C5-C6-O7 7°; C5-C6-N8-C9 -176°; C6-N8-C9-C10 82°; N8 on C9 equatorial | 19.2 |
| 3 | C1-C2-N4-C5 179°; C2-N4-C5-C6 82°; N4-C5-C6-O7 115°; C5-C6-N8-C9 179°; C6-N8-C9-C10 -155°; hydrogen bond N8-H···O3 2.02 Å | 22.0 |
| 4 | C1-C2-N4-C5 -179°; C2-N4-C5-C6 -83°; N4-C5-C6-O7 -116°; C5-C6-N8-C9 -179°; C6-N8-C9-C10 -102°; hydrogen bond N8-H···O3 2.02 Å | 24.5 |
| 5 | C1-C2-N4-C5 175°; C2-N4-C5-C6 -171°; N4-C5-C6-O7 2°; C5-C6-N8-C9 -178°; C6-N8-C9-C10 77° | 25.8 |

CC(=O)NCC(=O)N[C@@H]1CCCS1:

| conformer | shape | relative energy (kJ/mol) |
| --- | --- | --- |
| 1 | C1-C2-N4-C5 -180°; C2-N4-C5-C6 82°; N4-C5-C6-O7 101°; C5-C6-N8-C9 173°; C6-N8-C9-C10 -79°; hydrogen bond N8-H···O3 2.10 Å | 0.0 |
| 2 | C1-C2-N4-C5 178°; C2-N4-C5-C6 -180°; N4-C5-C6-O7 6°; C5-C6-N8-C9 -174°; C6-N8-C9-C10 -80° | 2.5 |
| 3 | C1-C2-N4-C5 -171°; C2-N4-C5-C6 65°; N4-C5-C6-O7 44°; C5-C6-N8-C9 177°; C6-N8-C9-C10 -73° | 5.6 |
| 4 | C1-C2-N4-C5 -177°; C2-N4-C5-C6 83°; N4-C5-C6-O7 106°; C5-C6-N8-C9 164°; C6-N8-C9-C10 51°; hydrogen bond N8-H···O3 2.00 Å | 9.7 |

CC(=O)NCC(=O)Nc1cc2c(cc1[C@@H](O)c1cnsn1)CCC2:

| conformer | shape | relative energy (kJ/mol) |
| --- | --- | --- |
| 1 | C1-C2-N4-C5 -178°; C2-N4-C5-C6 97°; N4-C5-C6-O7 173°; C5-C6-N8-C9 179°; C6-N8-C9-C10 18°; hydrogen bond N8-H···O16 2.02 Å | 0.0 |
| 2 | C1-C2-N4-C5 -177°; C2-N4-C5-C6 -84°; N4-C5-C6-O7 -114°; C5-C6-N8-C9 -172°; C6-N8-C9-C10 -31°; hydrogen bond N8-H···O3 1.95 Å | 2.9 |
| 3 | C1-C2-N4-C5 179°; C2-N4-C5-C6 180°; N4-C5-C6-O7 3°; C5-C6-N8-C9 -176°; C6-N8-C9-C10 35°; hydrogen bond N8-H···N21 2.04 Å | 4.1 |
| 4 | C1-C2-N4-C5 180°; C2-N4-C5-C6 80°; N4-C5-C6-O7 102°; C5-C6-N8-C9 171°; C6-N8-C9-C10 -116°; hydrogen bond N8-H···O3 1.97 Å; hydrogen bond O16-H···O7 1.81 Å | 4.3 |
| 5 | C1-C2-N4-C5 177°; C2-N4-C5-C6 83°; N4-C5-C6-O7 129°; C5-C6-N8-C9 -176°; C6-N8-C9-C10 129°; hydrogen bond N8-H···O3 1.96 Å | 7.2 |

CC(=O)NCC(=O)Nc1cccc(S(=O)(=O)c2ccccc2)c1:

| conformer | shape | relative energy (kJ/mol) |
| --- | --- | --- |
| 1 | C1-C2-N4-C5 -177°; C2-N4-C5-C6 -83°; N4-C5-C6-O7 -115°; C5-C6-N8-C9 -174°; C6-N8-C9-C10 -11°; hydrogen bond N8-H···O3 1.91 Å | 0.0 |
| 2 | C1-C2-N4-C5 -178°; C2-N4-C5-C6 -83°; N4-C5-C6-O7 -115°; C5-C6-N8-C9 -177°; C6-N8-C9-C10 -172°; hydrogen bond N8-H···O3 1.93 Å | 0.5 |
| 3 | C1-C2-N4-C5 177°; C2-N4-C5-C6 82°; N4-C5-C6-O7 117°; C5-C6-N8-C9 178°; C6-N8-C9-C10 176°; hydrogen bond N8-H···O3 1.92 Å | 0.6 |
| 4 | C1-C2-N4-C5 178°; C2-N4-C5-C6 82°; N4-C5-C6-O7 110°; C5-C6-N8-C9 175°; C6-N8-C9-C10 -166°; hydrogen bond N8-H···O3 1.94 Å | 1.0 |
| 5 | C1-C2-N4-C5 177°; C2-N4-C5-C6 83°; N4-C5-C6-O7 111°; C5-C6-N8-C9 176°; C6-N8-C9-C10 -167°; hydrogen bond N8-H···O3 1.93 Å | 1.0 |

CC(=O)NCC(=O)Nc1cscc1N/C=N/O:

| conformer | shape | relative energy (kJ/mol) |
| --- | --- | --- |
| 1 | C1-C2-N4-C5 179°; C2-N4-C5-C6 -104°; N4-C5-C6-O7 -146°; C5-C6-N8-C9 172°; C6-N8-C9-C10 -8°; hydrogen bond N8-H···N16 1.88 Å; hydrogen bond O17-H···O3 1.92 Å | 0.0 |
| 2 | C1-C2-N4-C5 179°; C2-N4-C5-C6 82°; N4-C5-C6-O7 106°; C5-C6-N8-C9 169°; C6-N8-C9-C10 -142°; hydrogen bond N8-H···O3 1.95 Å; hydrogen bond N14-H···O7 1.83 Å | 2.6 |
| 3 | C1-C2-N4-C5 -180°; C2-N4-C5-C6 79°; N4-C5-C6-O7 107°; C5-C6-N8-C9 168°; C6-N8-C9-C10 25°; hydrogen bond N8-H···O3 1.93 Å; hydrogen bond N14-H···O3 2.14 Å | 2.9 |
| 4 | C1-C2-N4-C5 176°; C2-N4-C5-C6 83°; N4-C5-C6-O7 117°; C5-C6-N8-C9 -176°; C6-N8-C9-C10 142°; hydrogen bond N8-H···O3 1.93 Å; hydrogen bond N14-H···O7 1.84 Å | 3.5 |